# Bond dissociation enthalpy by substituent (calculated, gas phase, 298.15 K, ±2 kJ/mol)

{"substituent": "carboxy", "molecule": "O=C(O)C(=O)CCC(=O)C(=O)O", "product": "[CH2]C(=O)C(=O)O + [CH2]C(=O)C(=O)O", "bond_dissociation_enthalpy_kj_per_mol": 310.9}
{"substituent": "formyl", "molecule": "O=CC(=O)CCC(=O)C(=O)O", "product": "[CH2]C(=O)C=O + [CH2]C(=O)C(=O)O", "bond_dissociation_enthalpy_kj_per_mol": 319.4}
{"substituent": "cyano", "molecule": "N#CC(=O)CCC(=O)C(=O)O", "product": "[CH2]C(=O)C#N + [CH2]C(=O)C(=O)O", "bond_dissociation_enthalpy_kj_per_mol": 319.5}
{"substituent": "H", "molecule": "O=CCCC(=O)C(=O)O", "product": "[CH2]C=O + [CH2]C(=O)C(=O)O", "bond_dissociation_enthalpy_kj_per_mol": 321.0}
{"substituent": "methylsulfonyl", "molecule": "CS(=O)(=O)C(=O)CCC(=O)C(=O)O", "product": "[CH2]C(=O)S(C)(=O)=O + [CH2]C(=O)C(=O)O", "bond_dissociation_enthalpy_kj_per_mol": 323.5}
{"substituent": "2-hydroxyethyl", "molecule": "O=C(CCO)CCC(=O)C(=O)O", "product": "[CH2]C(=O)CCO + [CH2]C(=O)C(=O)O", "bond_dissociation_enthalpy_kj_per_mol": 326.9}
{"substituent": "4-chlorophenyl", "molecule": "O=C(O)C(=O)CCC(=O)c1ccc(Cl)cc1", "product": "[CH2]C(=O)C(=O)O + [CH2]C(=O)c1ccc(Cl)cc1", "bond_dissociation_enthalpy_kj_per_mol": 329.0}
{"substituent": "acetoxy", "molecule": "CC(=O)OC(=O)CCC(=O)C(=O)O", "product": "[CH2]C(=O)OC(C)=O + [CH2]C(=O)C(=O)O", "bond_dissociation_enthalpy_kj_per_mol": 329.9}
{"substituent": "isopropenyl", "molecule": "C=C(C)C(=O)CCC(=O)C(=O)O", "product": "[CH2]C(=O)C(=C)C + [CH2]C(=O)C(=O)O", "bond_dissociation_enthalpy_kj_per_mol": 330.0}

{"substituent": "benzyl", "molecule": "C=CC(C)CCCc1ccccc1", "product": "C=C[C](C)CCCc1ccccc1 + [H]", "bond_dissociation_enthalpy_kj_per_mol": 346.2}
{"substituent": "amino", "molecule": "C=CC(C)CCN", "product": "C=C[C](C)CCN + [H]", "bond_dissociation_enthalpy_kj_per_mol": 346.6}
{"substituent": "tert-butyl", "molecule": "C=CC(C)CCC(C)(C)C", "product": "C=C[C](C)CCC(C)(C)C + [H]", "bond_dissociation_enthalpy_kj_per_mol": 347.3}
{"substituent": "acetoxy", "molecule": "C=CC(C)CCOC(C)=O", "product": "C=C[C](C)CCOC(C)=O + [H]", "bond_dissociation_enthalpy_kj_per_mol": 347.6}
{"substituent": "acetamido", "molecule": "C=CC(C)CCNC(C)=O", "product": "C=C[C](C)CCNC(C)=O + [H]", "bond_dissociation_enthalpy_kj_per_mol": 347.7}
{"substituent": "aminomethyl", "molecule": "C=CC(C)CCCN", "product": "C=C[C](C)CCCN + [H]", "bond_dissociation_enthalpy_kj_per_mol": 347.7}
{"substituent": "methyl", "molecule": "C=CC(C)CCC", "product": "C=C[C](C)CCC + [H]", "bond_dissociation_enthalpy_kj_per_mol": 348.0}
{"substituent": "isopropyl", "molecule": "C=CC(C)CCC(C)C", "product": "C=C[C](C)CCC(C)C + [H]", "bond_dissociation_enthalpy_kj_per_mol": 348.0}
{"substituent": "methylthio", "molecule": "C=CC(C)CCSC", "product": "C=C[C](C)CCSC + [H]", "bond_dissociation_enthalpy_kj_per_mol": 348.0}
{"substituent": "cyclopropyl", "molecule": "C=CC(C)CCC1CC1", "product": "C=C[C](C)CCC1CC1 + [H]", "bond_dissociation_enthalpy_kj_per_mol": 348.0}
{"substituent": "hydroxymethyl", "molecule": "C=CC(C)CCCO", "product": "C=C[C](C)CCCO + [H]", "bond_dissociation_enthalpy_kj_per_mol": 348.3}
{"substituent": "ethyl", "molecule": "C=CC(C)CCCC", "product": "C=C[C](C)CCCC + [H]", "bond_dissociation_enthalpy_kj_per_mol": 348.7}
{"substituent": "H", "molecule": "C=CC(C)CC", "product": "C=C[C](C)CC + [H]", "bond_dissociation_enthalpy_kj_per_mol": 349.1}
{"substituent": "dimethylamino", "molecule": "C=CC(C)CCN(C)C", "product": "C=C[C](C)CCN(C)C + [H]", "bond_dissociation_enthalpy_kj_per_mol": 349.5}
{"substituent": "vinyl", "molecule": "C=CCCC(C)C=C", "product": "C=CCC[C](C)C=C + [H]", "bond_dissociation_enthalpy_kj_per_mol": 349.7}
{"substituent": "methoxycarbonyl", "molecule": "C=CC(C)CCC(=O)OC", "product": "C=C[C](C)CCC(=O)OC + [H]", "bond_dissociation_enthalpy_kj_per_mol": 349.7}
{"substituent": "phenyl", "molecule": "C=CC(C)CCc1ccccc1", "product": "C=C[C](C)CCc1ccccc1 + [H]", "bond_dissociation_enthalpy_kj_per_mol": 349.8}
{"substituent": "trifluoromethyl", "molecule": "C=CC(C)CCC(F)(F)F", "product": "C=C[C](C)CCC(F)(F)F + [H]", "bond_dissociation_enthalpy_kj_per_mol": 350.3}
{"substituent": "formyl", "molecule": "C=CC(C)CCC=O", "product": "C=C[C](C)CCC=O + [H]", "bond_dissociation_enthalpy_kj_per_mol": 350.5}
{"substituent": "chloro", "molecule": "C=CC(C)CCCl", "product": "C=C[C](C)CCCl + [H]", "bond_dissociation_enthalpy_kj_per_mol": 350.8}
{"substituent": "mercapto", "molecule": "C=CC(C)CCS", "product": "C=C[C](C)CCS + [H]", "bond_dissociation_enthalpy_kj_per_mol": 350.9}
{"substituent": "bromo", "molecule": "C=CC(C)CCBr", "product": "C=C[C](C)CCBr + [H]", "bond_dissociation_enthalpy_kj_per_mol": 351.0}
{"substituent": "carboxy", "molecule": "C=CC(C)CCC(=O)O", "product": "C=C[C](C)CCC(=O)O + [H]", "bond_dissociation_enthalpy_kj_per_mol": 351.3}
{"substituent": "hydroxy", "molecule": "C=CC(C)CCO", "product": "C=C[C](C)CCO + [H]", "bond_dissociation_enthalpy_kj_per_mol": 351.4}
{"substituent": "nitro", "molecule": "C=CC(C)CC[N+](=O)[O-]", "product": "C=C[C](C)CC[N+](=O)[O-] + [H]", "bond_dissociation_enthalpy_kj_per_mol": 351.9}
{"substituent": "methoxy", "molecule": "C=CC(C)CCOC", "product": "C=C[C](C)CCOC + [H]", "bond_dissociation_enthalpy_kj_per_mol": 352.0}
{"substituent": "ethynyl", "molecule": "C#CCCC(C)C=C", "product": "C#CCC[C](C)C=C + [H]", "bond_dissociation_enthalpy_kj_per_mol": 352.1}
{"substituent": "fluoro", "molecule": "C=CC(C)CCF", "product": "C=C[C](C)CCF + [H]", "bond_dissociation_enthalpy_kj_per_mol": 352.2}
{"substituent": "methylsulfonyl", "molecule": "C=CC(C)CCS(C)(=O)=O", "product": "C=C[C](C)CCS(C)(=O)=O + [H]", "bond_dissociation_enthalpy_kj_per_mol": 352.3}
{"substituent": "carbamoyl", "molecule": "C=CC(C)CCC(N)=O", "product": "C=C[C](C)CCC(N)=O + [H]", "bond_dissociation_enthalpy_kj_per_mol": 353.2}
{"substituent": "cyano", "molecule": "C=CC(C)CCC#N", "product": "C=C[C](C)CCC#N + [H]", "bond_dissociation_enthalpy_kj_per_mol": 354.7}
{"substituent": "acetyl", "molecule": "C=CC(C)CCC(C)=O", "product": "C=C[C](C)CCC(C)=O + [H]", "bond_dissociation_enthalpy_kj_per_mol": 356.6}

{"substituent": "methoxycarbonyl", "molecule": "COC(=O)CC(C#N)CC=O", "product": "[CH2]C(C#N)CC(=O)OC + [CH]=O", "bond_dissociation_enthalpy_kj_per_mol": 350.1}
{"substituent": "H", "molecule": "CC(C#N)CC=O", "product": "[CH2]C(C)C#N + [CH]=O", "bond_dissociation_enthalpy_kj_per_mol": 353.4}
{"substituent": "chloro", "molecule": "N#CC(CCl)CC=O", "product": "[CH2]C(C#N)CCl + [CH]=O", "bond_dissociation_enthalpy_kj_per_mol": 354.3}
{"substituent": "tert-butyl", "molecule": "CC(C)(C)CC(C#N)CC=O", "product": "[CH2]C(C#N)CC(C)(C)C + [CH]=O", "bond_dissociation_enthalpy_kj_per_mol": 354.9}
{"substituent": "phenyl", "molecule": "N#CC(CC=O)Cc1ccccc1", "product": "[CH2]C(C#N)Cc1ccccc1 + [CH]=O", "bond_dissociation_enthalpy_kj_per_mol": 355.8}
{"substituent": "4-methylphenyl", "molecule": "Cc1ccc(CC(C#N)CC=O)cc1", "product": "[CH2]C(C#N)Cc1ccc(C)cc1 + [CH]=O", "bond_dissociation_enthalpy_kj_per_mol": 356.1}
{"substituent": "acetamido", "molecule": "CC(=O)NCC(C#N)CC=O", "product": "[CH2]C(C#N)CNC(C)=O + [CH]=O", "bond_dissociation_enthalpy_kj_per_mol": 356.9}